## Proton affinities, calculated (isolated molecules, 298.15 K, from a machine-learned potential, ±0.6 kcal/mol)

### C=CC(NC=CCC(C)=O)NC(C)=O

ion formed	atom	proton affinity (kcal/mol)
C=CC(NC(C)=O)[NH2+]C=CCC(C)=O	N	233.0
C=CC(NC=CCC(C)=O)NC(C)=[OH+]	O	225.9

### CCCC=NCCN

ion formed	atom	proton affinity (kcal/mol)
CCCC=[NH+]CCN	N	233.5
CCCC=NCC[NH3+]	N	228.3

### CNC1CSNC1(OC)C(F)(F)C=Cc1ncccc1CC(C)C

ion formed	atom	proton affinity (kcal/mol)
C[NH2+]C1CSNC1(OC)C(F)(F)C=Cc1ncccc1CC(C)C	N	238.8
CNC1CSNC1(OC)C(F)(F)C=Cc1[nH+]cccc1CC(C)C	N	229.9
CNC1C[SH+]NC1(OC)C(F)(F)C=Cc1ncccc1CC(C)C	S	213.5

### CN(C)C1CSCC1SCn1ccc(S(C)(=O)=O)n1

ion formed	atom	proton affinity (kcal/mol)
C[NH+](C)C1CSCC1SCn1ccc(S(C)(=O)=O)n1	N	242.2
CN(C)C1CSCC1SCn1ccc(S(C)(=O)=[OH+])n1	O	212.6
CN(C)C1CSCC1[SH+]Cn1ccc(S(C)(=O)=O)n1	S	204.7

### Cc1nc(Br)c[nH]1

ion formed	atom	proton affinity (kcal/mol)
Cc1[nH]cc(Br)[nH+]1	N	225.1

### CC(C)(C)C(CS)C(=O)NCC(F)(F)F

ion formed	atom	proton affinity (kcal/mol)
CC(C)(C)C(CS)C(=[OH+])NCC(F)(F)F	O	208.9

### OCC1CCCC1

ion formed	atom	proton affinity (kcal/mol)
[OH2+]CC1CCCC1	O	190.4

### Cc1c[nH]c(C#N)n1

ion formed	atom	proton affinity (kcal/mol)
Cc1c[nH]c(C#N)[nH+]1	N	214.4
Cc1c[nH]c(C#[NH+])n1	N	190.5

### CC(=O)OCSCOC(C)=O

ion formed	atom	proton affinity (kcal/mol)
CC(=O)OCSCOC(C)=[OH+]	O	207.3
CC(=O)OC[SH+]COC(C)=O	S	197.9
CC(=O)OCSC[OH+]C(C)=O	O	196.2

### CC(=O)Nc1ccc(-c2ccc(C)cc2)cc1

ion formed	atom	proton affinity (kcal/mol)
CC(=[OH+])Nc1ccc(-c2ccc(C)cc2)cc1	O	217.5